Proton affinities (computed, isolated molecules, 298.15 K, machine-learned potential, ±0.5 kcal/mol):

CC(=O)CNC(=O)NCC1CC1:

| ion formed | atom | proton affinity (kcal/mol) |
| --- | --- | --- |
| CC(=O)CNC(=[OH+])NCC1CC1 | O | 224.2 |

CC(=O)CNC(=O)NCC=O:

| ion formed | atom | proton affinity (kcal/mol) |
| --- | --- | --- |
| CC(=O)CNC(=[OH+])NCC=O | O | 219.4 |

CC(=O)CNC(=O)NCCN:

| ion formed | atom | proton affinity (kcal/mol) |
| --- | --- | --- |
| CC(=O)CNC(=O)NCC[NH3+] | N | 237.5 |
| CC(=O)CNC(=[OH+])NCCN | O | 236.1 |

CC(=O)CNC(=O)NCN(C)C:

| ion formed | atom | proton affinity (kcal/mol) |
| --- | --- | --- |
| CC(=O)CNC(=O)NC[NH+](C)C | N | 237.6 |